Calculated tautomeric equilibria (isolated molecules, 298.15 K, ±1.9 kJ/mol)

tautomer A: tautomer B, ΔH (A to B) (kJ/mol), ΔG (A to B) (kJ/mol)
CON1CCC(C(C)=O)C1: CON1CCC(=C(C)O)C1, 42, 42
CON1CCC(C(C)=O)C1: C=C(O)C1CCN(OC)C1, 36, 43